Reaction enthalpies from bond strengths, calculated (isolated molecules, 298.15 K, bond dissociation enthalpies in kcal/mol, ±0.5 kcal/mol)

CON1CCC(C(C)(C)C)CC1 + [H][H] -> C + CC(C)(C)C1CCN(O)CC1: ΔH -22.6 kcal/mol
  broken: C-O in CON1CCC(C(C)(C)C)CC1 52.8, H-H in [H][H] 104.1
  formed: C-H in C 104.7, O-H in CC(C)(C)C1CCN(O)CC1 74.8